Bond strengths, calculated (gas phase, 298.15 K, ±2 kJ/mol)

C=Cc1ccncc1C(=O)O

bond: radicals formed | bond dissociation enthalpy (kJ/mol)
C-C: [CH]=C (vinyl radical) + O=C(O)c1[c]ccnc1 | 479
C-C: C=Cc1[c]cncc1 + O=[C]O | 433
C-O: C=Cc1ccncc1[C]=O + [OH] (hydroxyl radical) | 451
C-H: [CH]=Cc1ccncc1C(=O)O + [H] (hydrogen atom) | 470
C-H: C=[C]c1ccncc1C(=O)O + [H] (hydrogen atom) | 429
C-H: C=Cc1[c]cncc1C(=O)O + [H] (hydrogen atom) | 473
C-H: C=Cc1c[c]ncc1C(=O)O + [H] (hydrogen atom) | 451
C-H: C=Cc1ccn[c]c1C(=O)O + [H] (hydrogen atom) | 452
O-H: C=Cc1ccncc1C([O])=O + [H] (hydrogen atom) | 457

COC(=O)c1ncc(C(=O)O)cn1

C-O: [CH3] (methyl radical) + [O]C(=O)c1ncc(C(=O)O)cn1 | 363
C-O: C[O] (methoxy radical) + O=[C]c1ncc(C(=O)O)cn1 | 410
C-C: CO[C]=O + O=C(O)c1cn[c]nc1 | 407
C-C: COC(=O)c1nc[c]cn1 + O=[C]O | 445
C-O: COC(=O)c1ncc([C]=O)cn1 + [OH] (hydroxyl radical) | 462
C-H: [CH2]OC(=O)c1ncc(C(=O)O)cn1 + [H] (hydrogen atom) | 415
C-H: COC(=O)c1n[c]c(C(=O)O)cn1 + [H] (hydrogen atom) | 451
O-H: COC(=O)c1ncc(C([O])=O)cn1 + [H] (hydrogen atom) | 467

C=CC(COC)OC#N

C-C: [CH]=C (vinyl radical) + COC[CH]OC#N | 428
C-C: C=C[CH]OC#N + [CH2]OC | 307
C-O: [CH2]C(C=C)OC#N + C[O] (methoxy radical) | 358
C-O: C=CC(C[O])OC#N + [CH3] (methyl radical) | 354
C-O: C=C[CH]COC + N#C[O] | 224
C-O: C=CC([O])COC + [C]#N | 456
C-H: [CH]=CC(COC)OC#N + [H] (hydrogen atom) | 470
C-H: C=[C]C(COC)OC#N + [H] (hydrogen atom) | 463
C-H: C=C[C](COC)OC#N + [H] (hydrogen atom) | 361
C-H: C=CC([CH]OC)OC#N + [H] (hydrogen atom) | 389
C-H: [CH2]OCC(C=C)OC#N + [H] (hydrogen atom) | 406

CCC1(C(O)S(C)(=O)=O)CCC(NS(=O)(=O)c2ccccc2)C1

C-C: [CH3] (methyl radical) + [CH2]C1(C(O)S(C)(=O)=O)CCC(NS(=O)(=O)c2ccccc2)C1 | 371
C-C: [CH2]C (ethyl radical) + CS(=O)(=O)C(O)[C]1CCC(NS(=O)(=O)c2ccccc2)C1 | 337
C-C: CC[C]1CCC(NS(=O)(=O)c2ccccc2)C1 + CS(=O)(=O)[CH]O | 338
C-O: CCC1([CH]S(C)(=O)=O)CCC(NS(=O)(=O)c2ccccc2)C1 + [OH] (hydroxyl radical) | 402
C-S: CCC1([CH]O)CCC(NS(=O)(=O)c2ccccc2)C1 + C[S](=O)=O | 282
C-S: CCC1(C(O)[S](=O)=O)CCC(NS(=O)(=O)c2ccccc2)C1 + [CH3] (methyl radical) | 291
C-N: CCC1(C(O)S(C)(=O)=O)C[CH]CC1 + [NH]S(=O)(=O)c1ccccc1 | 381
N-S: CCC1(C(O)S(C)(=O)=O)CCC([NH])C1 + O=[S](=O)c1ccccc1 | 319
C-S: CCC1(C(O)S(C)(=O)=O)CCC(N[S](=O)=O)C1 + [c]1ccccc1 (phenyl radical) | 360
C-H: [CH2]CC1(C(O)S(C)(=O)=O)CCC(NS(=O)(=O)c2ccccc2)C1 + [H] (hydrogen atom) | 425
C-H: C[CH]C1(C(O)S(C)(=O)=O)CCC(NS(=O)(=O)c2ccccc2)C1 + [H] (hydrogen atom) | 416
C-H: CCC1([C](O)S(C)(=O)=O)CCC(NS(=O)(=O)c2ccccc2)C1 + [H] (hydrogen atom) | 381
O-H: CCC1(C([O])S(C)(=O)=O)CCC(NS(=O)(=O)c2ccccc2)C1 + [H] (hydrogen atom) | 446
C-H: [CH2]S(=O)(=O)C(O)C1(CC)CCC(NS(=O)(=O)c2ccccc2)C1 + [H] (hydrogen atom) | 437
C-H: CCC1(C(O)S(C)(=O)=O)[CH]CC(NS(=O)(=O)c2ccccc2)C1 + [H] (hydrogen atom) | 410
C-H: CCC1(C(O)S(C)(=O)=O)C[CH]C(NS(=O)(=O)c2ccccc2)C1 + [H] (hydrogen atom) | 413
C-H: CCC1(C(O)S(C)(=O)=O)CC[C](NS(=O)(=O)c2ccccc2)C1 + [H] (hydrogen atom) | 400
N-H: CCC1(C(O)S(C)(=O)=O)CCC([N]S(=O)(=O)c2ccccc2)C1 + [H] (hydrogen atom) | 424
C-H: CCC1(C(O)S(C)(=O)=O)CCC(NS(=O)(=O)c2[c]cccc2)C1 + [H] (hydrogen atom) | 480
C-H: CCC1(C(O)S(C)(=O)=O)CCC(NS(=O)(=O)c2c[c]ccc2)C1 + [H] (hydrogen atom) | 473
C-H: CCC1(C(O)S(C)(=O)=O)CCC(NS(=O)(=O)c2cc[c]cc2)C1 + [H] (hydrogen atom) | 474
C-H: CCC1(C(O)S(C)(=O)=O)[CH]C(NS(=O)(=O)c2ccccc2)CC1 + [H] (hydrogen atom) | 409

OB(O)C1CCC(Cl)CC1

B-O: [OH] (hydroxyl radical) + O[B]C1CCC(Cl)CC1 | 621
C-B: O[B]O + ClC1CC[CH]CC1 | 418
C-Cl: OB(O)C1CC[CH]CC1 + [Cl] (chlorine atom) | 361
O-H: [O]B(O)C1CCC(Cl)CC1 + [H] (hydrogen atom) | 472
C-H: OB(O)[C]1CCC(Cl)CC1 + [H] (hydrogen atom) | 380
C-H: OB(O)C1[CH]CC(Cl)CC1 + [H] (hydrogen atom) | 409
C-H: OB(O)C1C[CH]C(Cl)CC1 + [H] (hydrogen atom) | 411
C-H: OB(O)C1CC[C](Cl)CC1 + [H] (hydrogen atom) | 404

CC1CC(F)C(=O)O1

C-C: [CH3] (methyl radical) + O=C1O[CH]CC1F | 380
C-F: CC1C[CH]C(=O)O1 + [F] (fluorine atom) | 434
C-H: [CH2]C1CC(F)C(=O)O1 + [H] (hydrogen atom) | 432
C-H: C[C]1CC(F)C(=O)O1 + [H] (hydrogen atom) | 403
C-H: CC1[CH]C(F)C(=O)O1 + [H] (hydrogen atom) | 420
C-H: CC1C[C](F)C(=O)O1 + [H] (hydrogen atom) | 391

CC(=O)NC1CCCC(Cc2ccccc2)C1

C-C: [CH3] (methyl radical) + O=[C]NC1CCCC(Cc2ccccc2)C1 | 368
C-N: C[C]=O (acetyl radical) + [NH]C1CCCC(Cc2ccccc2)C1 | 405
C-N: CC([NH])=O + [CH]1CCCC(Cc2ccccc2)C1 | 405
C-C: CC(=O)NC1C[CH]CCC1 + [CH2]c1ccccc1 (benzyl radical) | 325
C-C: [CH2]C1CCCC(NC(C)=O)C1 + [c]1ccccc1 (phenyl radical) | 433
C-H: [CH2]C(=O)NC1CCCC(Cc2ccccc2)C1 + [H] (hydrogen atom) | 412
N-H: CC(=O)[N]C1CCCC(Cc2ccccc2)C1 + [H] (hydrogen atom) | 449
C-H: CC(=O)N[C]1CCCC(Cc2ccccc2)C1 + [H] (hydrogen atom) | 398
C-H: CC(=O)NC1[CH]CCC(Cc2ccccc2)C1 + [H] (hydrogen atom) | 416
C-H: CC(=O)NC1C[CH]CC(Cc2ccccc2)C1 + [H] (hydrogen atom) | 415
C-H: CC(=O)NC1CC[CH]C(Cc2ccccc2)C1 + [H] (hydrogen atom) | 416
C-H: CC(=O)NC1CCC[C](Cc2ccccc2)C1 + [H] (hydrogen atom) | 408
C-H: CC(=O)NC1CCCC([CH]c2ccccc2)C1 + [H] (hydrogen atom) | 378
C-H: CC(=O)NC1CCCC(Cc2[c]cccc2)C1 + [H] (hydrogen atom) | 470
C-H: CC(=O)NC1CCCC(Cc2c[c]ccc2)C1 + [H] (hydrogen atom) | 470
C-H: CC(=O)NC1CCCC(Cc2cc[c]cc2)C1 + [H] (hydrogen atom) | 472
C-H: CC(=O)NC1[CH]C(Cc2ccccc2)CCC1 + [H] (hydrogen atom) | 421

[N-]=[N+]=CC=CC(F)(F)F

C-C: [CH]=[N+]=[N-] + [CH]=CC(F)(F)F | 440
C-C: [CH]=CC=[N+]=[N-] + F[C](F)F | 466
C-F: [N-]=[N+]=CC=C[C](F)F + [F] (fluorine atom) | 462
C-H: [N-]=[N+]=[C]C=CC(F)(F)F + [H] (hydrogen atom) | 405
C-H: [N-]=[N+]=C[C]=CC(F)(F)F + [H] (hydrogen atom) | 401
C-H: [N-]=[N+]=CC=[C]C(F)(F)F + [H] (hydrogen atom) | 481